## Computed conformers (gas phase, atoms numbered as in the SMILES, hydrogens last, machine-learned potential, ±0.4 kJ/mol)

### NNc1ccc2c(n1)CCCC2

conformer	shape	relative energy (kJ/mol)
1	H13-N1-N2-C3 24°; N1-N2-C3-C4 -166°	0.00
2	H13-N1-N2-C3 -34°; N1-N2-C3-C4 -27°	3.80
3	H13-N1-N2-C3 -94°; N1-N2-C3-C4 -27°	4.93
4	H13-N1-N2-C3 25°; N1-N2-C3-C4 -165°	13.82

### FC(F)(/N=C/c1cnccn1)c1ccns1

conformer	shape	relative energy (kJ/mol)
1	F1-C2-N4-C5 -120°; N4-C5-C6-C7 -1°; F1-C2-C12-C13 88°	0.00
2	F1-C2-N4-C5 -127°; N4-C5-C6-C7 -1°; F1-C2-C12-C13 -77°	1.64
3	F1-C2-N4-C5 -56°; N4-C5-C6-C7 0°; F1-C2-C12-C13 -123°	10.51
4	F1-C2-N4-C5 -117°; N4-C5-C6-C7 -176°; F1-C2-C12-C13 87°	14.28
5	F1-C2-N4-C5 -122°; N4-C5-C6-C7 -175°; F1-C2-C12-C13 -82°	15.08

### C#Cc1ccnn1CCCN(CCN)[C@H]1NC[C@@H](OC)N1

conformer	shape	relative energy (kJ/mol)
1	N6-N7-C8-C9 -51°; N7-C8-C9-C10 -82°; C8-C9-C10-N11 56°; C9-C10-N11-C12 78°; C10-N11-C12-C13 -165°	0.00
2	N6-N7-C8-C9 45°; N7-C8-C9-C10 64°; C8-C9-C10-N11 -163°; C9-C10-N11-C12 -108°; C10-N11-C12-C13 69°	8.58
3	N6-N7-C8-C9 57°; N7-C8-C9-C10 59°; C8-C9-C10-N11 61°; C9-C10-N11-C12 -146°; C10-N11-C12-C13 171°; hydrogen bond N14-H···O19 2.15 Å; hydrogen bond N16-H···N14 2.18 Å	10.56
4	N6-N7-C8-C9 61°; N7-C8-C9-C10 60°; C8-C9-C10-N11 -167°; C9-C10-N11-C12 72°; C10-N11-C12-C13 83°	14.83
5	N6-N7-C8-C9 -65°; N7-C8-C9-C10 -61°; C8-C9-C10-N11 -177°; C9-C10-N11-C12 -61°; C10-N11-C12-C13 -57°	27.71

### CC(=O)[C@@H]1C[C@H](Cl)C1

conformer	shape	relative energy (kJ/mol)
1	C1-C2-C4-C5 -77°	0.00
2	C1-C2-C4-C5 -129°	1.18
3	C1-C2-C4-C5 -51°	10.41

### CC(=O)[C@@H]1C[C@@H](Cl)C1

conformer	shape	relative energy (kJ/mol)
1	C1-C2-C4-C5 -133°	0.00
2	C1-C2-C4-C5 -130°	2.85

### CN(CNc1ccc[nH]1)CC(=O)c1nnncc1N(C)[Si](C)(C)C

conformer	shape	relative energy (kJ/mol)
1	C1-N2-C3-N4 168°; N2-C3-N4-C5 -76°; C3-N4-C5-C6 -150°; C1-N2-C10-C11 -158°; N2-C10-C11-O12 -144°; hydrogen bond N9-H···N2 2.25 Å	0.00
2	C1-N2-C3-N4 -72°; N2-C3-N4-C5 -147°; C3-N4-C5-C6 -120°; C1-N2-C10-C11 -126°; N2-C10-C11-O12 113°; hydrogen bond N9-H···N14 2.17 Å	15.99
3	C1-N2-C3-N4 66°; N2-C3-N4-C5 64°; C3-N4-C5-C6 168°; C1-N2-C10-C11 -157°; N2-C10-C11-O12 12°; hydrogen bond N9-H···O12 2.09 Å	17.09
4	C1-N2-C3-N4 70°; N2-C3-N4-C5 84°; C3-N4-C5-C6 141°; C1-N2-C10-C11 -157°; N2-C10-C11-O12 35°; hydrogen bond N9-H···O12 2.12 Å	28.37
5	C1-N2-C3-N4 -65°; N2-C3-N4-C5 -92°; C3-N4-C5-C6 -57°; C1-N2-C10-C11 -74°; N2-C10-C11-O12 -4°	31.66